# Electron affinities of radicals, calculated (gas phase, 298.15 K, ±2 kJ/mol)

{"radical": "CS[C]1CC(C(=O)O)CCC1=O", "anion": "CS[C-]1CC(C(=O)O)CCC1=O", "electron_affinity_kj_per_mol": 187}
{"radical": "[NH]c1ccc(F)cn1", "anion": "[NH-]c1ccc(F)cn1", "electron_affinity_kj_per_mol": 196}
{"radical": "CSC1CC(C(=O)O)C[CH]C1=O", "anion": "CSC1CC(C(=O)O)C[CH-]C1=O", "electron_affinity_kj_per_mol": 197}
{"radical": "CSC1C[C](C(=O)O)CCC1=O", "anion": "CSC1C[C-](C(=O)O)CCC1=O", "electron_affinity_kj_per_mol": 200}
{"radical": "CN(C=CCl)CC[O]", "anion": "CN(C=CCl)CC[O-]", "electron_affinity_kj_per_mol": 211}
{"radical": "CSC1CC(C([O])=O)CCC1=O", "anion": "CSC1CC(C(=O)[O-])CCC1=O", "electron_affinity_kj_per_mol": 359}